Geometry and vibrations (calculated, gas phase, Å, at the energy minimum)

CC[C@H](C=O)/C=C\S, C6H10OS:

18
CC[C@H](C=O)/C=C\S
H -2.108 1.777 0.308
O 0.048 2.394 0.196
H 0.923 -0.211 -2.577
C -2.069 -0.180 1.602
C -0.139 0.001 -0.015
S -3.052 1.138 1.012
C 0.937 -0.944 -0.543
H 2.387 -1.093 -2.147
H 1.358 1.179 1.121
C 0.478 1.295 0.460
H -0.408 -1.426 1.667
H 1.664 -1.130 0.253
H 2.140 0.548 -1.561
H -2.541 -0.701 2.425
C 1.638 -0.396 -1.777
C -0.879 -0.597 1.152
H 0.471 -1.905 -0.767
H -0.847 0.251 -0.810

Frequencies (harmonic, cm-1): 62, 96, 116, 131, 207, 235, 241, 327, 334, 410, 484, 532, 582, 699, 744, 779, 916, 952, 955, 993, 1017, 1050, 1108, 1147, 1169, 1242, 1266, 1284, 1340, 1377, 1391, 1412, 1426, 1497, 1510, 1511, 1639, 1763, 2682, 2916, 3026, 3037, 3041, 3077, 3110, 3125, 3160, 3188
Zero-point energy: 385 kJ/mol
Entropy at 298.15 K (vibrations below 60 cm^-1 counted as 60): 404.1 J/(mol K)
Rotational constants (GHz): 2.848, 0.978, 0.826

C#CCCC(=O)CP(C)C, C8H13OP:

23
C#CCCC(=O)CP(C)C
H 1.980 0.841 -3.068
H 1.554 -0.608 -2.151
H -1.214 -0.487 2.011
C -4.428 -1.929 1.426
H 2.938 0.374 -1.645
H 2.094 0.352 0.763
H -1.798 -2.323 -0.368
H -5.446 -1.865 1.718
H 2.850 2.559 -0.340
C 1.032 0.529 0.586
P 0.793 1.407 -1.037
O 0.844 -1.807 0.194
C -1.159 -0.750 0.951
H -1.364 -2.873 1.229
H 0.625 1.179 1.362
H -1.643 0.069 0.412
C 1.934 0.409 -2.069
C -1.869 -2.072 0.690
C 0.299 -0.784 0.556
C -3.274 -2.011 1.089
H 1.393 3.509 0.026
C 1.867 2.857 -0.706
H 1.991 3.424 -1.629

Frequencies (harmonic, cm-1): 32, 47, 62, 87, 121, 147, 189, 204, 219, 237, 260, 282, 333, 387, 500, 516, 609, 644, 650, 676, 711, 733, 790, 810, 835, 859, 902, 935, 969, 975, 1026, 1055, 1099, 1164, 1203, 1217, 1310, 1319, 1320, 1335, 1406, 1454, 1463, 1465, 1469, 1476, 1479, 1484, 1757, 2177, 3026, 3029, 3036, 3044, 3066, 3076, 3110, 3112, 3115, 3117, 3127, 3134, 3467
Zero-point energy: 496 kJ/mol
Entropy at 298.15 K (vibrations below 60 cm^-1 counted as 60): 474.9 J/(mol K)
Rotational constants (GHz): 2.379, 0.466, 0.434

C=C[C@H]1CCC[C@H]1ON=O, C7H11NO2:

21
C=C[C@H]1CCC[C@H]1ON=O
H 0.075 2.366 1.583
C 0.197 -0.604 0.833
N -1.741 -1.820 1.335
H 1.685 2.315 0.896
H 0.810 -1.460 -2.920
O -1.179 -0.523 1.255
O -2.874 -1.768 1.630
H -0.928 1.672 -0.391
C -0.236 -1.326 -2.680
H 0.711 0.360 2.706
C 0.139 1.447 -0.393
H -1.673 -0.549 -1.373
C 0.999 0.389 1.657
H 0.592 2.016 -1.202
H 1.353 -0.267 -0.910
H 0.517 -1.640 0.936
H -0.961 -1.739 -3.366
C 0.324 -0.066 -0.595
C 0.754 1.759 0.989
H 2.052 0.112 1.593
C -0.616 -0.674 -1.582

Frequencies (harmonic, cm-1): 33, 39, 79, 102, 163, 209, 269, 311, 356, 375, 498, 578, 639, 688, 739, 781, 806, 884, 907, 915, 939, 977, 993, 1015, 1031, 1047, 1062, 1121, 1167, 1220, 1226, 1257, 1285, 1300, 1311, 1325, 1333, 1346, 1370, 1380, 1469, 1484, 1496, 1519, 1693, 1696, 3030, 3060, 3062, 3075, 3096, 3105, 3118, 3130, 3142, 3153, 3237
Zero-point energy: 458 kJ/mol
Entropy at 298.15 K (vibrations below 60 cm^-1 counted as 60): 421.1 J/(mol K)
Rotational constants (GHz): 1.499, 1.201, 0.769

N#Cc1cccc2cc(C[C@H](Cc3ccccc3)C(=O)O)ccc12, C21H17NO2:

41
N#Cc1cccc2cc(C[C@H](Cc3ccccc3)C(=O)O)ccc12
C -3.443 -1.669 4.546
H 1.575 -0.416 0.046
H 2.156 2.018 -1.696
C 1.282 0.514 -0.443
C -0.395 0.972 1.380
C 2.477 1.093 -1.213
H 4.199 -0.966 -0.822
H -1.880 1.993 0.242
H -1.018 -1.204 3.934
C 3.972 -1.704 -4.121
C -3.664 -0.735 3.481
C 2.637 0.228 -3.575
H -0.845 -1.201 -2.107
N -3.247 -2.423 5.404
H 0.851 -0.203 2.699
C 0.169 0.202 -1.416
C 3.889 -0.888 -1.857
H -6.193 0.785 1.823
H 2.806 -0.601 -5.545
C -4.122 1.075 1.411
H 3.252 1.348 -0.488
O -0.396 1.029 -2.089
C -4.952 -0.392 3.133
H 5.036 -2.589 -2.479
C 3.110 -0.686 -4.512
H 0.477 2.430 0.081
H -4.293 1.778 0.607
C 0.768 1.516 0.599
H 1.962 1.017 -3.880
C -2.787 0.740 1.747
C -2.544 -0.179 2.798
C -0.168 0.054 2.436
H 4.342 -2.412 -4.848
H -5.782 -0.829 3.667
O -0.136 -1.104 -1.458
C 3.023 0.137 -2.238
C 4.362 -1.803 -2.789
C -1.687 1.301 1.053
H 1.592 1.759 1.272
C -1.207 -0.507 3.129
C -5.179 0.523 2.087

Frequencies (harmonic, cm-1): 18, 23, 26, 37, 47, 65, 74, 103, 124, 139, 172, 180, 199, 237, 270, 298, 352, 358, 384, 397, 410, 446, 456, 462, 474, 520, 539, 550, 580, 599, 608, 619, 629, 632, 662, 708, 711, 736, 758, 768, 784, 796, 813, 830, 845, 850, 860, 900, 914, 933, 939, 955, 988, 988, 995, 1006, 1019, 1025, 1036, 1050, 1070, 1082, 1090, 1104, 1161, 1167, 1176, 1181, 1187, 1194, 1200, 1222, 1235, 1246, 1266, 1285, 1296, 1316, 1334, 1354, 1360, 1370, 1375, 1406, 1416, 1441, 1465, 1484, 1489, 1495, 1503, 1534, 1550, 1624, 1633, 1638, 1655, 1677, 1803, 2275, 3043, 3046, 3072, 3097, 3105, 3165, 3171, 3172, 3176, 3182, 3187, 3194, 3196, 3201, 3208, 3214, 3758
Zero-point energy: 858 kJ/mol
Entropy at 298.15 K (vibrations below 60 cm^-1 counted as 60): 619.4 J/(mol K)
Rotational constants (GHz): 0.601, 0.103, 0.098

CC#C[C@@H]1CC[C@@H](OC)CC1, C10H16O:

27
CC#C[C@@H]1CC[C@@H](OC)CC1
H 2.251 -1.241 0.662
C -0.863 0.881 -0.438
H 1.583 0.772 1.985
H -1.576 0.210 0.047
C -0.123 -2.058 -0.320
O 0.982 2.396 0.112
C -0.083 0.118 -1.501
H -1.344 -4.276 1.673
H -0.256 3.504 -1.146
H 1.178 4.309 -0.489
H -0.229 4.016 0.555
C 0.377 3.611 -0.262
H 1.357 -1.471 -1.660
H -2.729 -3.520 0.887
C 1.680 -0.437 0.197
C 0.901 0.334 1.256
H -0.762 -0.289 -2.250
H 0.233 -0.347 1.788
H -1.814 -4.771 0.048
H -1.447 1.681 -0.895
H -0.535 1.931 1.416
C -0.852 -2.897 0.155
C -1.729 -3.919 0.720
H 2.387 0.236 -0.291
H 0.603 0.800 -2.008
C 0.746 -1.015 -0.877
C 0.064 1.442 0.637

Frequencies (harmonic, cm-1): 22, 51, 64, 80, 129, 184, 212, 239, 290, 323, 337, 380, 406, 425, 500, 566, 587, 655, 763, 786, 832, 868, 887, 938, 986, 1036, 1046, 1052, 1057, 1058, 1092, 1131, 1142, 1157, 1166, 1185, 1198, 1216, 1253, 1306, 1322, 1347, 1362, 1372, 1377, 1397, 1405, 1410, 1420, 1474, 1480, 1485, 1490, 1493, 1494, 1499, 1507, 1520, 2308, 2981, 2996, 3037, 3041, 3045, 3046, 3047, 3054, 3056, 3087, 3095, 3095, 3102, 3118, 3119, 3132
Zero-point energy: 633 kJ/mol
Entropy at 298.15 K (vibrations below 60 cm^-1 counted as 60): 455.2 J/(mol K)
Rotational constants (GHz): 2.419, 0.569, 0.557